Reaction enthalpies from bond strengths, computed (gas phase, 298.15 K, bond dissociation enthalpies in kJ/mol, ±2 kJ/mol)

COC(=O)CC(=O)N(C)CBr + Cl (hydrogen chloride) -> COC(=O)CCl + CN(C=O)CBr; broken C-C in COC(=O)CC(=O)N(C)CBr 343, Cl-H in Cl (hydrogen chloride) 431; formed C-Cl in COC(=O)CCl 319, C-H in CN(C=O)CBr 398; ΔH 774 - 717 = 57 kJ/mol

COC(=O)CC(=O)N(C)CC#N + Cl (hydrogen chloride) -> CCl (chloromethane) + COC(=O)CC(=O)NCC#N; broken C-N in COC(=O)CC(=O)N(C)CC#N 376, Cl-H in Cl (hydrogen chloride) 431; formed C-Cl in CCl (chloromethane) 350, N-H in COC(=O)CC(=O)NCC#N 459; ΔH 807 - 809 = -2 kJ/mol

COC(=O)CC(=O)N(C)CC=O + ClCl (chlorine) -> O=CCl + COC(=O)CC(=O)N(C)CCl; broken C-C in COC(=O)CC(=O)N(C)CC=O 319, Cl-Cl in ClCl (chlorine) 242; formed C-Cl in O=CCl 347, C-Cl in COC(=O)CC(=O)N(C)CCl 331; ΔH 561 - 678 = -117 kJ/mol